Reaction enthalpies from bond strengths (computed, isolated molecules, 298.15 K, bond dissociation enthalpies in kcal/mol, from a machine-learned potential, ±0.5 kcal/mol):

C=CCC(O)CCc1ccccc1 + OO (hydrogen peroxide) → C=CCC(O)(O)CCc1ccccc1 + O (water)
Broken: C-H in C=CCC(O)CCc1ccccc1 94.4, O-O in OO (hydrogen peroxide) 50.1
Formed: C-O in C=CCC(O)(O)CCc1ccccc1 99.5, H-O in O (water) 118.6
ΔH = 144.5 - 218.1 = -73.6 kcal/mol

C=CCC(O)COC + O (water) → OO (hydrogen peroxide) + C=CCCCOC
Broken: O-C in C=CCC(O)COC 98.1, O-H in O (water) 118.6
Formed: O-O in OO (hydrogen peroxide) 50.1, C-H in C=CCCCOC 100.4
ΔH = 216.7 - 150.5 = 66.2 kcal/mol

C=CCC(O)COC(C)=O + C (methane) → C=CC (propene) + CC(=O)OCC(C)O
Broken: C-C in C=CCC(O)COC(C)=O 101.7, C-H in C (methane) 104.7
Formed: C-C in C=CC (propene) 101.1, C-H in CC(=O)OCC(C)O 102.9
ΔH = 206.4 - 204.0 = 2.4 kcal/mol